A relaxed molecule: calculated positions (bohr); atoms in no particular order

atom x y z
C1 2.939 -0.335 0.518
H2 -5.328 -0.973 -0.998
H3 -2.123 3.394 -0.712
H4 4.664 -0.749 -0.519
C5 -0.998 1.912 0.167
H6 2.196 2.609 -2.246
H7 -4.073 -2.027 1.602
N8 -3.848 -1.959 -0.297
C9 1.817 2.215 -0.265
C10 -1.473 -0.730 -0.921
H11 0.272 -3.208 1.786
H12 -1.382 1.906 2.197
H13 -1.385 -0.606 -2.980
C14 0.804 -2.264 0.032
H15 3.420 -0.260 2.517
Cl16 3.168 4.805 1.427
H17 1.327 -3.732 -1.307

Bonds of each atom but hydrogen, with their lengths:
C1: H4 2.055, C9 2.894, C14 2.918, H15 2.057
C5: H3 2.058, C9 2.864, C10 2.896, H12 2.066
N8: H2 1.912, H7 1.913, C10 2.746
C9: C1 2.894, C5 2.864, H6 2.055, Cl16 3.376
C10: C5 2.896, N8 2.746, H13 2.065, C14 2.906
C14: C1 2.918, C10 2.906, H11 2.062, H17 2.055
Cl16: C9 3.376

C9 [C@H]: H6, Cl16, C5 anticlockwise seen from C1

SMILES: N[C@@H]1CC[C@H](Cl)C1

Atoms in the order of the SMILES: N8, C10, C14, C1, C9, Cl16, C5